# Calculated tautomeric equilibria (isolated molecules, 298.15 K, machine-learned potential, ±3 kJ/mol)

tautomer A,tautomer B,ΔH (A to B) (kJ/mol),ΔG (A to B) (kJ/mol)
COCC(O)=Nc1cccc(C(N)=O)c1,COCC(=O)Nc1cccc(C(N)=O)c1,-63.9,-65.9
COCC(=O)Nc1cccc(C(=N)O)c1,COCC(=O)Nc1cccc(C(N)=O)c1,-49.7,-51.1
COCC(O)=Nc1cccc(C(=N)O)c1,COCC(=O)Nc1cccc(C(N)=O)c1,-110.2,-110.8
COC=C(O)Nc1cccc(C(N)=O)c1,COCC(=O)Nc1cccc(C(N)=O)c1,-110.3,-110.8
CN(CC1CO1)C(O)=CC(C)(C)C,CN(CC1CO1)C(=O)CC(C)(C)C,-107.2,-110.0
COC(O)=C1CCC(=C(O)O)C(SC)C1,COC(=O)C1CCC(C(=O)O)C(SC)C1,-207.7,-207.3
COC(=O)C1CCC(=C(O)O)C(SC)C1,COC(=O)C1CCC(C(=O)O)C(SC)C1,-100.6,-103.3
COC(O)=C1CCC(C(=O)O)C(SC)C1,COC(=O)C1CCC(C(=O)O)C(SC)C1,-115.0,-113.2
O=C1CC=CC(c2ccc([N+](=O)[O-])cc2)C1,O=C1C=CCC(c2ccc([N+](=O)[O-])cc2)C1,-11.7,-10.8
O=[N+]([O-])c1ccc(C2C=CCC(O)=C2)cc1,O=C1C=CCC(c2ccc([N+](=O)[O-])cc2)C1,-41.8,-41.6
O=[N+]([O-])c1ccc(C2C=CC=C(O)C2)cc1,O=C1C=CCC(c2ccc([N+](=O)[O-])cc2)C1,-41.0,-42.5
O=[N+]([O-])c1ccc(C2C=C(O)C=CC2)cc1,O=C1C=CCC(c2ccc([N+](=O)[O-])cc2)C1,-46.8,-47.6